Bond dissociation enthalpies of C=CC(N=C=O)NC(C)=O (computed, isolated molecules, 298.15 K, ±2 kJ/mol)

bond: radicals formed, bond dissociation enthalpy (kJ/mol)
C-H: [CH]=CC(N=C=O)NC(C)=O + hydrogen atom ([H]), 470
C-H: C=[C]C(N=C=O)NC(C)=O + hydrogen atom ([H]), 464
N-H: C=CC([N]C(C)=O)N=C=O + hydrogen atom ([H]), 461
C-H: [CH2]C(=O)NC(C=C)N=C=O + hydrogen atom ([H]), 412
C-N: C=CC([NH])N=C=O + acetyl radical (C[C]=O), 408
C-C: vinyl radical ([CH]=C) + CC(=O)N[CH]N=C=O, 385
C-C: C=CC(N=C=O)N[C]=O + methyl radical ([CH3]), 376
C-H: C=C[C](N=C=O)NC(C)=O + hydrogen atom ([H]), 336
C-N: C=C[CH]N=C=O + CC([NH])=O, 328
C-N: C=C[CH]NC(C)=O + [N]=C=O, 308